**Enthalpies of homolysis of CN(C)N1CCC(C#N)CC1 (calculated, isolated molecules, 298.15 K, ±0.02 eV)**

| bond | radicals formed | enthalpy of homolysis (eV) |
| --- | --- | --- |
| C-C | CN(C)N1CC[CH]CC1 + [C]#N | 5.231 |
| C-H | CN(C)N1C[CH]C(C#N)CC1 + [H] (hydrogen atom) | 4.413 |
| C-H | [CH2]N(C)N1CCC(C#N)CC1 + [H] (hydrogen atom) | 4.028 |
| C-H | CN(C)N1[CH]CC(C#N)CC1 + [H] (hydrogen atom) | 4.000 |
| C-H | CN(C)N1CC[C](C#N)CC1 + [H] (hydrogen atom) | 3.941 |
| C-N | [CH3] (methyl radical) + C[N]N1CCC(C#N)CC1 | 2.804 |
| N-N | C[N]C + N#CC1CC[N]CC1 | 2.531 |